**Calculated conformers of O=C(O)/C=C\[C@@H](O)c1ccc([N+](=O)[O-])cc1 (isolated molecules, atoms numbered as in the SMILES, hydrogens last, ±0.1 kcal/mol)**

conformer,shape,ΔE (kcal/mol)
1,O1-C2-O3-H17 0°; O1-C2-C4-C5 -16°; C4-C5-C6-O7 73°; C5-C6-O7-H21 -72°; C5-C6-C8-C9 61°; hydrogen bond O7-H···O1 2.00 Å,0.00
2,O1-C2-O3-H17 0°; O1-C2-C4-C5 8°; C4-C5-C6-O7 145°; C5-C6-O7-H21 -176°; C5-C6-C8-C9 101°,0.56
3,O1-C2-O3-H17 0°; O1-C2-C4-C5 13°; C4-C5-C6-O7 136°; C5-C6-O7-H21 -68°; C5-C6-C8-C9 81°,0.77